**Bonds broken and formed, calculated (isolated molecules, 298.15 K, bond dissociation enthalpies in kJ/mol, machine-learned potential, ±2 kJ/mol)**

COC(=O)C1CCCC(Cc2ccccc2)O1 + Cl (hydrogen chloride) -> COC(=O)C1CCCC(Cl)O1 + Cc1ccccc1 (toluene): ΔH 23.8 kJ/mol
  broken: C-C in COC(=O)C1CCCC(Cc2ccccc2)O1 324.0, Cl-H in Cl (hydrogen chloride) 431.1
  formed: C-Cl in COC(=O)C1CCCC(Cl)O1 356.6, C-H in Cc1ccccc1 (toluene) 374.7

CSCN(C)C(=O)CF + CCl (chloromethane) -> C (methane) + CSC(Cl)N(C)C(=O)CF: ΔH -14.8 kJ/mol
  broken: H-C in CSCN(C)C(=O)CF 389.1, C-Cl in CCl (chloromethane) 349.7
  formed: H-C in C (methane) 438.0, C-Cl in CSC(Cl)N(C)C(=O)CF 315.6

NS(=O)(=O)COc1ccc(F)cn1 + Cl (hydrogen chloride) -> NS(=O)(=O)COc1ccc(F)c(Cl)n1 + [H][H] (hydrogen): ΔH 65.8 kJ/mol
  broken: C-H in NS(=O)(=O)COc1ccc(F)cn1 459.4, Cl-H in Cl (hydrogen chloride) 431.1
  formed: C-Cl in NS(=O)(=O)COc1ccc(F)c(Cl)n1 389.3, H-H in [H][H] (hydrogen) 435.4